Computed reaction energies (gas phase, 298.15 K, ±2 to 4 kJ/mol)

reaction	type	heat of reaction (kJ/mol)	ΔG (kJ/mol)
CS(=O)COC(=N)Cc1ccc(C#N)c([N+](=O)[O-])c1 + water (O) = CS(=O)COC(=N)Cc1ccc(C#N)cc1 + nitric acid (O[N+](=O)[O-])	reverse of the nitration of the aromatic ring with nitric acid	97	89
hydrogen cyanide (C#N) + Cc1ccc(CC(=N)OCS(C)=O)cc1 = CS(=O)COC(=N)Cc1ccc(C#N)cc1 + methane (C)	reverse of the exchange of groups with methane	-37	-28
CS(=O)COC(N)Cc1ccc(C#N)cc1 = CS(=O)COC(=N)Cc1ccc(C#N)cc1 + hydrogen ([H][H])	reverse of the hydrogenation of the C=N bond	73	38
CS(=O)C(Cl)OC(=N)Cc1ccc(C#N)cc1 + hydrogen chloride (Cl) = CS(=O)COC(=N)Cc1ccc(C#N)cc1 + chlorine (ClCl)	reverse of the chlorination of a saturated carbon	120	119
CS(=O)COC(=N)Cc1ccc(C#N)cc1Cl + hydrogen chloride (Cl) = CS(=O)COC(=N)Cc1ccc(C#N)cc1 + chlorine (ClCl)	reverse of the chlorination of the aromatic ring	120	117
CS(=O)COC(=N)Cc1ccc(C(N)=O)cc1 = CS(=O)COC(=N)Cc1ccc(C#N)cc1 + water (O)	reverse of the addition of water to the C≡N bond	75	28
CS(=O)COC(=N)Cc1ccc(C#N)c(Cl)c1 + hydrogen chloride (Cl) = CS(=O)COC(=N)Cc1ccc(C#N)cc1 + chlorine (ClCl)	reverse of the chlorination of the aromatic ring	114	111
CC(=N)OCS(C)=O + Cc1ccc(C#N)cc1 = CS(=O)COC(=N)Cc1ccc(C#N)cc1 + methane (C)	reverse of the exchange of groups with methane	-8	11
CSCC(=N)OC(Cl)CCO + hydrogen chloride (Cl) = CSCC(=N)OCCCO + chlorine (ClCl)	reverse of the chlorination of a saturated carbon	115	115
CSCC(=N)OCC(Cl)CO + hydrogen chloride (Cl) = CSCC(=N)OCCCO + chlorine (ClCl)	reverse of the chlorination of a saturated carbon	116	116
CSCC(N)OCCCO = CSCC(=N)OCCCO + hydrogen ([H][H])	reverse of the hydrogenation of the C=N bond	34	3
CSCC(=N)OCCC=O + hydrogen ([H][H]) = CSCC(=N)OCCCO	reverse of the loss of hydrogen from the alcohol	-85	-47
ethanol (CCO) + CCOC(=N)CSC = CSCC(=N)OCCCO + methane (C)	reverse of the exchange of groups with methane	-26	-11
CCSC + N=COCCCO = CSCC(=N)OCCCO + methane (C)	reverse of the exchange of groups with methane	-50	-35
CS(=O)CC(=N)OCCCO + water (O) = CSCC(=N)OCCCO + hydrogen peroxide (OO)	reverse of the oxidation of the sulfur atom with hydrogen peroxide	206	199
C=CCOC(=N)CSC + water (O) = CSCC(=N)OCCCO	reverse of the loss of water	-57	-5
CSC(Cl)OC(C)=N + hydrogen chloride (Cl) = CSCOC(C)=N + chlorine (ClCl)	reverse of the chlorination of a saturated carbon	117	114
CC(=N)OCS(C)=O + water (O) = CSCOC(C)=N + hydrogen peroxide (OO)	reverse of the oxidation of the sulfur atom with hydrogen peroxide	209	201
CSCOC(C)N = CSCOC(C)=N + hydrogen ([H][H])	reverse of the hydrogenation of the C=N bond	55	14
ethane (CC) + CSCOC=N = CSCOC(C)=N + methane (C)	reverse of the exchange of groups with methane	-37	-35
CC(=N)OCSCCl + hydrogen chloride (Cl) = CSCOC(C)=N + chlorine (ClCl)	reverse of the chlorination of a saturated carbon	114	110